**Enthalpies of isomers (computed, isolated molecules, 298.15 K)**

**C7H17NO2S (±2 kJ/mol)**

isomer: relative enthalpy (kJ/mol)
CN(C)CCCCS(C)(=O)=O: 7.6
C[C@@H](CN(C)C)CS(C)(=O)=O: 0.0

**C5H9BrN2O (±1.7 kJ/mol)**

NC[C@@H]1CC(=O)N(Br)C1: 37.2
N[C@@H]1CCN[C@@]1(Br)C=O: 5.8
O=CN1CCN(Br)CC1: 67.6
C=C[C@@H](N)C(=O)NCBr: 0.0

**C5H7ClO3 (±0.8 kJ/mol)**

CO[C@@H]1C[C@@H](Cl)C(=O)O1: 0.0
CO[C@@H]1C[C@H](Cl)C(=O)O1: 5.1

**C9H12O3 (±0.9 kJ/mol)**

C=CC[C@@H](O)[C@H](O)c1ccco1: 0.0
C=CC[C@@H](O)[C@@H](O)c1ccco1: 2.5

**C5H3F3O (±0.8 kJ/mol)**

O=C=C/C=C\C(F)(F)F: 7.0
O=C=C/C=C/C(F)(F)F: 0.0

**C11H8FN7O2 (±1.3 kJ/mol)**

O=C(Cc1ccoc1F)c1nc(/N=C\n2cnnc2)n[nH]1: 23.8
O=C(Cc1ccoc1F)c1nc(/N=C/n2cnnc2)n[nH]1: 0.0